## Electron affinities of radicals (calculated, gas phase, 298.15 K, ±0.5 kcal/mol)

radical,anion,electron affinity (kcal/mol)
CC(C)(C[NH])CC1CC1,CC(C)(C[NH-])CC1CC1,22.0
CC(C)([CH]C=O)CN,CC(C)([CH-]C=O)CN,46.4
CC(C)(C[NH])CCN,CC(C)(C[NH-])CCN,26.3
CC(C)(CN)CC[NH],CC(C)(CN)CC[NH-],27.0